# Isomers (computed, gas phase, 298.15 K)

## C15H28N2O5S (±4 kJ/mol)

| isomer | enthalpy above the lowest of these (kJ/mol) |
| --- | --- |
| C[C@@H]1CC[C@@H](N(C(N)=O)S(=O)(=O)[C@H]2CCCCO2)[C@@H](CCO)C1 | 0 |
| CO[C@@H](C)OC1(S(=O)(=O)N[C@@H]2CCC[C@@H]3OCNCC[C@@H]32)CC1 | 207 |
| COC(=O)[C@@H]1[C@@H](S)[C@@H](N(C)CC(C)C)[C@@](CO)([N+](=O)[O-])C[C@H]1C | 281 |

## C4H7BrO (±0.7 kJ/mol)

| isomer | enthalpy above the lowest of these (kJ/mol) |
| --- | --- |
| O[C@@H]1CC[C@H]1Br | 0 |
| O[C@@H]1CC[C@@H]1Br | 2 |

## C19H28N2S (±1.3 kJ/mol)

| isomer | enthalpy above the lowest of these (kJ/mol) |
| --- | --- |
| c1cc2c(c(CN[C@@H]3CN[C@H]4SCCC[C@H]4C3)c1)CCCC2 | 0 |
| c1cc2c(c(CN[C@@H]3CN[C@H]4SCCC[C@@H]4C3)c1)CCCC2 | 1 |
| c1cc2c(c(CN[C@@H]3CN[C@@H]4SCCC[C@@H]4C3)c1)CCCC2 | 3 |
| c1cc2c(c(CN[C@@H]3CN[C@@H]4SCCC[C@H]4C3)c1)CCCC2 | 16 |

## C7H14ClF (±1.7 kJ/mol)

| isomer | enthalpy above the lowest of these (kJ/mol) |
| --- | --- |
| CC(C)(C)[C@@H](Cl)CCF | 0 |
| CC(C)[C@@H](Cl)CCCF | 4 |

## C11H9NO3 (±1 kJ/mol)

| isomer | enthalpy above the lowest of these (kJ/mol) |
| --- | --- |
| N#Cc1ccc([C@@H](O)/C=C\C(=O)O)cc1 | 0 |
| N#Cc1ccc([C@@H](O)/C=C/C(=O)O)cc1 | 0 |

## C5H11NO4S (±0.9 kJ/mol)

| isomer | enthalpy above the lowest of these (kJ/mol) |
| --- | --- |
| CC(=O)O[C@@](N)(O)C[S@@](C)=O | 0 |
| CC(=O)O[C@@](N)(O)C[S@](C)=O | 3 |